Conformers (computed, isolated molecules, atoms numbered as in the SMILES, hydrogens last, ±0.4 kJ/mol)

CS[C@H]1C(=O)OC[C@@H]1S(C)(=O)=O:

conformer	shape	ΔE (kJ/mol)
1	C1-S2-C3-C4 66°; C7-C8-S9-C10 -58°	0.00
2	C1-S2-C3-C4 73°; C7-C8-S9-C10 169°	0.48
3	C1-S2-C3-C4 -50°; C7-C8-S9-C10 169°	2.40
4	C1-S2-C3-C4 64°; C7-C8-S9-C10 173°	4.01
5	C1-S2-C3-C4 171°; C7-C8-S9-C10 -59°	6.44

CS[C@H]1C(=O)OC[C@H]1[N+](=O)[O-]:

conformer	shape	ΔE (kJ/mol)
1	C1-S2-C3-C4 72°; C7-C8-N9-O10 5°	0.00
2	C1-S2-C3-C4 -44°; C7-C8-N9-O10 -141°	1.52
3	C1-S2-C3-C4 172°; C7-C8-N9-O10 -142°	3.07
4	C1-S2-C3-C4 -45°; C7-C8-N9-O10 19°	3.35
5	C1-S2-C3-C4 71°; C7-C8-N9-O10 -132°	5.74

18
CS[C@H]1C(=O)OC[C@H]1[N+](=O)[O-] conformer 1, 0.00 kJ/mol
C 2.7225 -0.3792 0.4991
S 1.2930 0.7164 0.4939
C 0.1511 -0.3417 -0.4450
C -0.2633 -1.4997 0.4484
O 0.3260 -2.5215 0.6329
O -1.4395 -1.2048 1.0568
C -1.8927 0.1020 0.6746
C -1.1887 0.3462 -0.6533
N -1.0670 1.7853 -1.0339
O -1.4392 2.6284 -0.2346
O -0.5988 2.0018 -2.1378
H 3.0642 -0.5586 -0.5175
H 2.4893 -1.3182 0.9924
H 3.4972 0.1461 1.0516
H 0.6239 -0.6857 -1.3600
H -2.9738 0.0731 0.5937
H -1.5888 0.8308 1.4215
H -1.7153 -0.1205 -1.4827

18
CS[C@H]1C(=O)OC[C@H]1[N+](=O)[O-] conformer 2, 1.52 kJ/mol
C -0.3420 2.4209 -0.5028
S -1.1967 1.0945 -1.3803
C -0.2733 -0.3797 -0.9419
C 1.2503 -0.2788 -0.9702
O 1.9255 0.4366 -1.6414
O 1.7663 -1.1918 -0.1145
C 0.7348 -1.8888 0.5890
C -0.5547 -1.1051 0.3757
N -0.7594 -0.1167 1.4796
O -1.8961 0.0436 1.8844
O 0.2322 0.4814 1.8749
H 0.7222 2.3854 -0.7144
H -0.7585 3.3325 -0.9252
H -0.5317 2.4017 0.5649
H -0.5261 -1.0868 -1.7377
H 0.6368 -2.8899 0.1708
H 1.0228 -1.9479 1.6337
H -1.4523 -1.7112 0.3554

18
CS[C@H]1C(=O)OC[C@H]1[N+](=O)[O-] conformer 3, 3.07 kJ/mol
C 0.5659 1.1139 -2.3590
S 1.0276 -0.4743 -1.6406
C -0.2928 -0.6057 -0.4364
C -0.3068 -1.9768 0.2358
O -0.0061 -3.0237 -0.2420
O -0.7749 -1.8421 1.4997
C -0.9919 -0.4706 1.8311
C -0.3128 0.3619 0.7486
N 1.0885 0.7153 1.1419
O 1.4825 1.8283 0.8322
O 1.7385 -0.1419 1.7135
H -0.4458 1.0749 -2.7591
H 0.6649 1.9184 -1.6347
H 1.2597 1.2896 -3.1774
H -1.2541 -0.5081 -0.9501
H -2.0630 -0.2725 1.8373
H -0.5742 -0.2914 2.8168
H -0.8051 1.3049 0.5424

18
CS[C@H]1C(=O)OC[C@H]1[N+](=O)[O-] conformer 4, 3.35 kJ/mol
C -0.7391 -2.0754 0.1205
S 1.0194 -1.7016 -0.0217
C 1.0070 -0.0135 -0.6626
C 0.0023 0.1341 -1.7997
O 0.0604 -0.3454 -2.8883
O -1.0412 0.9000 -1.3919
C -0.8957 1.3131 -0.0278
C 0.5802 1.1087 0.2910
N 0.8534 0.7728 1.7207
O -0.0623 0.3517 2.4089
O 2.0054 0.9247 2.0853
H -1.2522 -1.9180 -0.8264
H -1.2054 -1.5098 0.9225
H -0.7843 -3.1339 0.3654
H 2.0126 0.1383 -1.0449
H -1.5243 0.7000 0.6108
H -1.2037 2.3517 0.0386
H 1.1674 2.0026 0.0997